## Deprotonation enthalpies, computed (gas phase, 298.15 K, machine-learned potential, ±0.5 kcal/mol)

### O=C(CF)N=Cc1ccc(C(F)(F)F)cc1

ion formed: atom, deprotonation enthalpy (kcal/mol)
O=C([CH-]F)N=Cc1ccc(C(F)(F)F)cc1: C, 346.2

### CC(=O)NC1CCCCC1Cl

CC(=O)[N-]C1CCCCC1Cl: N, 352.6
[CH2-]C(=O)NC1CCCCC1Cl: C, 372.5

### CSc1cccc(NCCO)c1

CSc1cccc([N-]CCO)c1: N, 351.9
CSc1cccc(NCC[O-])c1: O, 361.3

### C=CC(O)C(=O)O

C=CC(O)C(=O)[O-]: O, 331.1
C=C[C-](O)C(=O)O: C, 351.1